Calculated conformers of O=C(CF)[C@@H](O)c1ccc([N+](=O)[O-])cc1 (gas phase, atoms numbered as in the SMILES, hydrogens last, ±0.4 kJ/mol)

conformer,shape,ΔE (kJ/mol)
1,O1-C2-C3-F4 158°; O1-C2-C5-O6 -9°; C2-C5-O6-H19 4°; C2-C5-C7-C8 -80°; C9-C10-N11-O12 2°; hydrogen bond O6-H···O1 2.00 Å,0.00
2,O1-C2-C3-F4 8°; O1-C2-C5-O6 5°; C2-C5-O6-H19 -8°; C2-C5-C7-C8 98°; C9-C10-N11-O12 2°; hydrogen bond O6-H···O1 1.98 Å,7.92
3,O1-C2-C3-F4 162°; O1-C2-C5-O6 137°; C2-C5-O6-H19 64°; C2-C5-C7-C8 -133°; C9-C10-N11-O12 0°,13.50
4,O1-C2-C3-F4 -161°; O1-C2-C5-O6 -131°; C2-C5-O6-H19 -74°; C2-C5-C7-C8 69°; C9-C10-N11-O12 0°,15.96